Isomers of C5H4F3NO2, computed (gas phase, 298.15 K, machine-learned potential, ±0.9 kJ/mol)

| isomer | ΔH relative to the lowest isomer listed (kJ/mol) |
| --- | --- |
| N#CC/C(O)=C/OC(F)(F)F | 0 |
| N#CC/C(O)=C\OC(F)(F)F | 15 |